**Heats of reaction (calculated, gas phase, 298.15 K, machine-learned potential, ±3 kJ/mol)**

reaction	heat of reaction (kJ/mol)	Gibbs energy of reaction (kJ/mol)
NC(C=O)c1ccoc1 + methane, C → formaldehyde, C=O + CC(N)c1ccoc1	40.4	36.1
NC(C=O)c1nnno1 + methanol, CO → COC(O)C(N)c1nnno1	-74.5	-18.3
NC(CF)(c1nnsn1)c1nnc([N+](=O)[O-])o1 + chlorine, ClCl → NC(c1nnsn1)(c1nnc([N+](=O)[O-])o1)C(F)Cl + hydrogen chloride, Cl	-113.8	-109.8
NC(CO)C1CC1 + methane, C → CC(N)C1CC1 + methanol, CO	31.5	22.5